Bond strengths of CN=C(C[SiH3])CC#N, calculated (isolated molecules, 298.15 K, ±0.5 kcal/mol)

| bond | radicals formed | bond dissociation enthalpy (kcal/mol) |
| --- | --- | --- |
| C-N | [CH3] + [N]=C(C[SiH3])CC#N | 75.3 |
| C-C | CN=[C]CC#N + [CH2][SiH3] | 88.4 |
| C-Si | [CH2]C(CC#N)=NC + [SiH3] | 77.3 |
| C-C | CN=[C]C[SiH3] + [CH2]C#N | 79.5 |
| C-C | [CH2]C(C[SiH3])=NC + [C]#N | 110.2 |
| C-H | [CH2]N=C(C[SiH3])CC#N + [H] | 87.8 |
| C-H | CN=C([CH][SiH3])CC#N + [H] | 91.7 |
| Si-H | CN=C(C[SiH2])CC#N + [H] | 92.2 |
| C-H | CN=C([CH]C#N)C[SiH3] + [H] | 84.9 |